Computed tautomers (isolated molecules, 298.15 K, ±3 kJ/mol):

| tautomer A | tautomer B | ΔH (A to B) (kJ/mol) | ΔG (A to B) (kJ/mol) | B at equilibrium (%) |
| --- | --- | --- | --- | --- |
| C=C(O)c1cc(C#N)ccc1NC=c1oncc1=C(F)C(=N)O | CC(=O)c1cc(C#N)ccc1N=Cc1oncc1C(F)C(N)=O | -139.6 | -142.6 | >99 |
| CC(=O)c1cc(C#N)ccc1N=Cc1oncc1C(F)C(=N)O | CC(=O)c1cc(C#N)ccc1N=Cc1oncc1C(F)C(N)=O | -60.8 | -61.4 | >99 |
| CC(=O)C1=CC(C#N)=CCC1=NC=c1oncc1=C(F)C(=N)O | CC(=O)c1cc(C#N)ccc1N=Cc1oncc1C(F)C(N)=O | -207.3 | -206.1 | >99 |
| CC(=O)C1=CC(C#N)C=CC1=NC=c1oncc1=C(F)C(=N)O | CC(=O)c1cc(C#N)ccc1N=Cc1oncc1C(F)C(N)=O | -223.0 | -221.8 | >99 |
| C=C(O)c1cc(C(=N)O)cs1 | CC(=O)c1cc(C(N)=O)cs1 | -99.1 | -102.6 | >99 |
| C=C(O)c1cc(C(N)=O)cs1 | CC(=O)c1cc(C(N)=O)cs1 | -53.7 | -55.2 | >99 |
| CC(=O)c1cc(C(=N)O)cs1 | CC(=O)c1cc(C(N)=O)cs1 | -46.5 | -47.9 | >99 |
| C=C(O)C1C=C(C(O)C(F)(F)F)C(=NO)C=N1 | CC(=O)c1cc(C(O)C(F)(F)F)c(NO)cn1 | -117.8 | -121.4 | >99 |
| CC(O)=C1C=C(C(O)C(F)(F)F)C(N=O)=CN1 | CC(=O)c1cc(C(O)C(F)(F)F)c(NO)cn1 | -112.9 | -114.6 | >99 |
| C=C(O)C1C=C(C(O)C(F)(F)F)C(N=O)C=N1 | CC(=O)c1cc(C(O)C(F)(F)F)c(NO)cn1 | -217.8 | -217.5 | >99 |
| C=C(O)C1=CC(C(O)C(F)(F)F)C(=NO)C=N1 | CC(=O)c1cc(C(O)C(F)(F)F)c(NO)cn1 | -117.1 | -119.2 | >99 |
| C=C(O)c1cc(C(O)c2cc3c(o2)CCOC3)ccc1C(F)F | CC(=O)c1cc(C(O)c2cc3c(o2)CCOC3)ccc1C(F)F | -49.2 | -50.3 | >99 |
| CC(=O)c1cc(C(=[N+]([O-])O)C(F)(F)F)c(C(F)(F)S)cc1Cl | CC(=O)c1cc(C([N+](=O)[O-])C(F)(F)F)c(C(F)(F)S)cc1Cl | -42.8 | -42.5 | >99 |
| C=C(O)c1cc(C([N+](=O)[O-])C(F)(F)F)c(C(F)(F)S)cc1Cl | CC(=O)c1cc(C([N+](=O)[O-])C(F)(F)F)c(C(F)(F)S)cc1Cl | -42.2 | -41.7 | >99 |
| C=C(O)c1cc(C(=[N+]([O-])O)C(F)(F)F)c(C(F)(F)S)cc1Cl | CC(=O)c1cc(C([N+](=O)[O-])C(F)(F)F)c(C(F)(F)S)cc1Cl | -86.8 | -87.6 | >99 |
| C=C(O)c1cc(C=O)cc(N(N)CN=O)n1 | CC(=O)c1cc(C=O)cc(N(N)C=NO)n1 | -118.1 | -123.2 | >99 |
| C=C(O)c1cc(C=O)cc(N(N)C=NO)n1 | CC(=O)c1cc(C=O)cc(N(N)C=NO)n1 | -46.8 | -51.8 | >99 |
| CC(=O)c1cc(C=O)cc(N(N)CN=O)n1 | CC(=O)c1cc(C=O)cc(N(N)C=NO)n1 | -77.9 | -80.6 | >99 |